Geometry, calculated (gas phase, Å, at the energy minimum)

CC(C)CC(=O)/N=C/S, C6H11NOS

20
C6H11NOS
C 2.492 0.012 -1.111
C 0.969 -0.004 -1.103
C 0.443 -1.373 -1.520
C 0.456 0.381 0.276
C -1.021 0.651 0.346
O -1.742 0.780 -0.615
N -1.481 0.811 1.689
C -2.688 0.452 1.881
S -3.499 0.597 3.406
H 2.881 0.996 -0.846
H 2.879 -0.251 -2.095
H 2.887 -0.709 -0.393
H 0.601 0.738 -1.815
H 0.782 -2.138 -0.818
H -0.645 -1.387 -1.550
H 0.812 -1.643 -2.509
H 0.943 1.292 0.638
H 0.695 -0.388 1.016
H -3.307 0.024 1.092
H -2.457 1.160 4.032

Rotational constants (GHz): 3.987, 0.496, 0.477

CC(C)CC(=O)/N=C\S, C6H11NOS

20
C6H11NOS
C 2.285 0.938 -0.628
C 1.008 0.309 -0.089
C 0.318 1.242 0.899
C 0.074 -0.044 -1.249
C -1.199 -0.709 -0.803
O -2.305 -0.318 -1.113
N -0.978 -1.877 -0.047
C -1.650 -2.141 1.003
S -2.908 -1.240 1.822
H 2.976 1.168 0.182
H 2.061 1.870 -1.151
H 2.791 0.273 -1.328
H 1.266 -0.619 0.427
H 0.004 2.160 0.399
H 0.991 1.514 1.710
H -0.567 0.783 1.342
H 0.582 -0.733 -1.928
H -0.201 0.851 -1.807
H -1.427 -3.066 1.525
H -3.122 -0.361 0.833

Rotational constants (GHz): 2.429, 0.772, 0.707

CC(C)CC(=O)/N=C/[SiH3], C6H13NOSi

22
C6H13NOSi
C 1.733 -0.706 -2.201
C 0.977 -0.242 -0.964
C 1.943 0.192 0.132
C 0.024 0.898 -1.335
C -0.799 1.368 -0.168
O -0.824 2.503 0.245
N -1.620 0.346 0.395
C -1.592 0.224 1.669
Si -2.692 -1.048 2.508
H 2.407 -1.527 -1.959
H 1.050 -1.044 -2.979
H 2.332 0.110 -2.610
H 0.375 -1.075 -0.592
H 1.420 0.496 1.040
H 2.622 -0.618 0.393
H 2.541 1.041 -0.203
H -0.666 0.557 -2.109
H 0.581 1.754 -1.714
H -0.929 0.874 2.254
H -3.467 -0.379 3.570
H -3.579 -1.647 1.501
H -1.836 -2.078 3.127

Rotational constants (GHz): 2.067, 0.678, 0.588

CC(C)CC(=O)/N=C\[SiH3], C6H13NOSi

22
C6H13NOSi
C -0.786 3.004 0.370
C -0.648 1.496 0.536
C 0.320 1.165 1.666
C -0.190 0.869 -0.772
C -0.271 -0.627 -0.808
O -0.885 -1.301 -0.008
N 0.403 -1.208 -1.924
C 0.789 -2.419 -1.750
Si 0.580 -3.502 -0.196
H -1.124 3.466 1.297
H 0.174 3.451 0.105
H -1.501 3.254 -0.413
H -1.625 1.075 0.784
H 1.310 1.571 1.447
H 0.412 0.090 1.811
H -0.019 1.603 2.605
H 0.838 1.154 -1.015
H -0.792 1.220 -1.616
H 1.275 -2.868 -2.616
H -0.768 -4.084 -0.123
H 1.538 -4.609 -0.417
H 0.971 -2.800 1.037

Rotational constants (GHz): 3.117, 0.663, 0.595

CC(C)CC(=O)/N=C/c1ccccc1, C12H15NO

29
C12H15NO
C 2.796 0.607 -2.437
C 2.550 -0.876 -2.184
C 3.869 -1.610 -1.975
C 1.647 -1.079 -0.977
C 0.230 -0.607 -1.173
O -0.263 -0.358 -2.249
N -0.507 -0.557 0.038
C -1.294 0.441 0.163
C -2.162 0.621 1.327
C -3.008 1.729 1.374
C -3.854 1.921 2.461
C -3.853 1.004 3.505
C -3.007 -0.104 3.464
C -2.163 -0.297 2.382
H 3.435 0.749 -3.309
H 1.863 1.139 -2.613
H 3.298 1.059 -1.579
H 2.043 -1.295 -3.055
H 3.712 -2.679 -1.832
H 4.386 -1.225 -1.094
H 4.528 -1.476 -2.832
H 2.054 -0.583 -0.091
H 1.576 -2.138 -0.711
H -1.348 1.209 -0.614
H -3.005 2.436 0.554
H -4.509 2.779 2.492
H -4.508 1.150 4.352
H -3.009 -0.814 4.279
H -1.499 -1.147 2.332

Rotational constants (GHz): 2.157, 0.243, 0.231

C/C=N/C(=O)CC(F)F, C5H7F2NO

16
C5H7F2NO
C -2.030 1.990 1.433
C -1.458 0.887 0.618
N -0.305 0.970 0.084
C 0.086 -0.121 -0.721
O -0.622 -0.611 -1.568
C 1.516 -0.543 -0.494
C 1.786 -1.919 -1.035
F 3.119 -2.179 -0.964
F 1.159 -2.844 -0.260
H -1.342 2.829 1.479
H -2.249 1.638 2.441
H -2.975 2.312 0.996
H -2.064 -0.012 0.482
H 2.161 0.178 -0.997
H 1.761 -0.513 0.567
H 1.457 -2.062 -2.061

Rotational constants (GHz): 4.184, 0.686, 0.671